## Electron affinities of radicals (computed, isolated molecules, 298.15 K, machine-learned potential, ±2 kJ/mol)

radical: anion | electron affinity (kJ/mol)
[C]#CCNC(=O)NCC(=O)O: [C-]#CCNC(=O)NCC(=O)O | 384
C#CC[N]C(=O)NCC(=O)O: C#CC[N-]C(=O)NCC(=O)O | 340
C#CCNC(=O)[N]CC(=O)O: C#CCNC(=O)[N-]CC(=O)O | 335
C#CCNC(=O)N[CH]C(=O)O: C#CCNC(=O)N[CH-]C(=O)O | 184
C#CCNC(=O)NCC([O])=O: C#CCNC(=O)NCC(=O)[O-] | 392
CC(C)(C)c1ccc(C([O])=O)o1: CC(C)(C)c1ccc(C(=O)[O-])o1 | 350
O=C([CH]CO)c1cccc(Cc2ccccc2)c1: O=C([CH-]CO)c1cccc(Cc2ccccc2)c1 | 234
[O]CCC(=O)c1cccc(Cc2ccccc2)c1: O=C(CC[O-])c1cccc(Cc2ccccc2)c1 | 254
[CH2]S(=O)(=O)C1CCSC1: [CH2-]S(=O)(=O)C1CCSC1 | 243
CS(=O)(=O)[C]1CCSC1: CS(=O)(=O)[C-]1CCSC1 | 215
[NH]C(=O)CNC(=O)C[N+](=O)[O-]: [NH-]C(=O)CNC(=O)C[N+](=O)[O-] | 357
NC(=O)[CH]NC(=O)C[N+](=O)[O-]: NC(=O)[CH-]NC(=O)C[N+](=O)[O-] | 193
NC(=O)C[N]C(=O)C[N+](=O)[O-]: NC(=O)C[N-]C(=O)C[N+](=O)[O-] | 376
[NH]CC[N+](=O)[O-]: [NH-]CC[N+](=O)[O-] | 151